Calculated conformers (isolated molecules, atoms numbered as in the SMILES, hydrogens last, from a machine-learned potential, ±0.4 kJ/mol)

CC(=O)N1CCCNC1:

| conformer | shape | energy above the lowest (kJ/mol) |
| --- | --- | --- |
| 1 | C1-C2-N4-C5 19° | 0.00 |
| 2 | C1-C2-N4-C5 -167° | 3.66 |
| 3 | C1-C2-N4-C5 179° | 19.15 |
| 4 | C1-C2-N4-C5 -5° | 19.43 |
| 5 | C1-C2-N4-C5 -3° | 23.87 |

C#C[C@@H](Cl)[C@@H]1CC[C@@]2(C=O)CCOC[C@@H]12:

| conformer | shape | energy above the lowest (kJ/mol) |
| --- | --- | --- |
| 1 | C2-C3-C5-C6 -64°; C7-C8-C9-O10 123°; C7 on C8 equatorial; C9 on C8 axial; C5 on C15 axial | 0.00 |
| 2 | C2-C3-C5-C6 59°; C7-C8-C9-O10 122°; C7 on C8 equatorial; C9 on C8 axial; C5 on C15 axial | 1.32 |
| 3 | C2-C3-C5-C6 -64°; C7-C8-C9-O10 -111°; C7 on C8 equatorial; C9 on C8 axial; C5 on C15 axial | 5.14 |
| 4 | C2-C3-C5-C6 -179°; C7-C8-C9-O10 -107°; C7 on C8 axial; C9 on C8 equatorial; C5 on C15 equatorial | 5.56 |
| 5 | C2-C3-C5-C6 64°; C7-C8-C9-O10 19°; C7 on C8 axial; C9 on C8 equatorial; C5 on C15 equatorial | 6.53 |

C#C[C@@H](Cl)[C@@H]1CC[C@@]2(C=O)CCOC[C@H]12:

| conformer | shape | energy above the lowest (kJ/mol) |
| --- | --- | --- |
| 1 | C2-C3-C5-C6 -176°; C7-C8-C9-O10 -105°; C7 on C8 equatorial; C9 on C8 axial; C5 on C15 equatorial | 0.00 |
| 2 | C2-C3-C5-C6 -176°; C7-C8-C9-O10 128°; C7 on C8 equatorial; C9 on C8 axial; C5 on C15 equatorial | 10.19 |
| 3 | C2-C3-C5-C6 67°; C7-C8-C9-O10 22°; C7 on C8 equatorial; C9 on C8 axial; C5 on C15 equatorial | 12.23 |
| 4 | C2-C3-C5-C6 -61°; C7-C8-C9-O10 24°; C7 on C8 equatorial; C9 on C8 axial; C5 on C15 equatorial | 14.10 |
| 5 | C2-C3-C5-C6 72°; C7-C8-C9-O10 143°; C7 on C8 equatorial; C9 on C8 axial; C5 on C15 equatorial | 15.37 |

C#C[C@@H](Cl)[C@@H]1CC[C@]2(C=O)CCOC[C@@H]12:

| conformer | shape | energy above the lowest (kJ/mol) |
| --- | --- | --- |
| 1 | C2-C3-C5-C6 -63°; C7-C8-C9-O10 101°; C7 on C8 equatorial; C9 on C8 axial; C5 on C15 equatorial | 0.00 |
| 2 | C2-C3-C5-C6 62°; C7-C8-C9-O10 97°; C7 on C8 equatorial; C9 on C8 axial; C5 on C15 equatorial | 0.82 |
| 3 | C2-C3-C5-C6 176°; C7-C8-C9-O10 99°; C7 on C8 equatorial; C9 on C8 axial; C5 on C15 equatorial | 3.56 |
| 4 | C2-C3-C5-C6 -62°; C7-C8-C9-O10 -120°; C7 on C8 equatorial; C9 on C8 axial; C5 on C15 equatorial | 5.18 |
| 5 | C2-C3-C5-C6 65°; C7-C8-C9-O10 -118°; C7 on C8 equatorial; C9 on C8 axial; C5 on C15 equatorial | 5.82 |

C1CNC[C@@H]2CCOC[C@@H]2C1:

| conformer | shape | energy above the lowest (kJ/mol) |
| --- | --- | --- |
| 1 | C4 on C5 equatorial; C11 on C10 axial | 0.00 |
| 2 | differs in other angles | 10.06 |
| 3 | differs in other angles | 14.97 |
| 4 | C4 on C5 equatorial; C11 on C10 axial | 15.27 |
| 5 | differs in other angles | 17.48 |

BrCNc1cccc2c1CCNC2:

| conformer | shape | energy above the lowest (kJ/mol) |
| --- | --- | --- |
| 1 | Br1-C2-N3-C4 70°; C2-N3-C4-C5 6° | 0.00 |
| 2 | Br1-C2-N3-C4 69°; C2-N3-C4-C5 7° | 0.09 |